Distorted molecules, computed positions (Å) and forces (eV/Å, ±0.009). Atoms in the order of the SMILES, hydrogens last

## CC(=O)OC[C@H](CC=O)c1ccco1

Energy above the relaxed shape: 0.60 eV

atom  x (Å)  y (Å)  z (Å)  Fx (eV/Å)  Fy (eV/Å)  Fz (eV/Å)
C1    -3.07  2.52   -0.75  -0.31      -10.05     1.01
C2    -1.84  1.97   0.00   -0.52      1.21       -0.46
O3    -0.91  2.68   0.27   0.39       -0.06      0.19
O4    -1.89  0.66   0.33   -0.44      0.26       -0.28
C5    -0.70  0.15   0.94   0.03       0.02       -0.03
C6    0.37   -0.18  -0.10  0.00       0.00       0.00
C7    -0.15  -1.18  -1.14  -0.01      0.02       -0.01
C8    -0.94  -0.57  -2.27  0.02       0.03       0.00
O9    -0.98  0.61   -2.52  0.00       -0.04      0.01
C10   1.57   -0.71  0.60   -0.03      0.00       -0.01
C11   2.81   -0.21  0.82   0.02       0.01       0.00
C12   3.52   -1.20  1.58   0.00       -0.02      0.01
C13   2.65   -2.22  1.77   0.01       0.00       0.01
O14   1.45   -1.94  1.18   0.00       0.00       -0.01
H15   -3.96  2.02   -0.22  0.98       1.18       -0.72
H16   -3.05  1.95   -1.73  -0.04      1.05       0.67
H17   -3.10  3.47   -0.81  -0.06      6.35       -0.38
H18   -1.02  -0.76  1.46   -0.01      0.02       -0.01
H19   -0.32  0.87   1.66   0.01       0.01       0.01
H20   0.65   0.74   -0.60  0.01       0.00       0.00
H21   -0.76  -1.96  -0.68  -0.01      -0.01      0.00
H22   0.69   -1.70  -1.61  -0.01      0.00       0.01
H23   -1.46  -1.30  -2.91  -0.01      -0.01      -0.01
H24   3.18   0.74   0.48   0.00       0.00       0.00
H25   4.53   -1.16  1.94   -0.01      0.00       0.00
H26   2.72   -3.16  2.27   0.00       0.00       0.00

## COC(=O)CNC(=O)CCO

Energy above the relaxed shape: 6.86 eV

atom  x (Å)  y (Å)  z (Å)  Fx (eV/Å)  Fy (eV/Å)  Fz (eV/Å)
C1    2.90   0.29   2.07   -0.04      -7.25      4.12
O2    2.69   -0.08  0.79   4.09       -1.26      -1.95
C3    1.61   0.10   0.26   -9.53      6.22       1.83
O4    0.61   0.65   0.93   3.26       -2.09      -1.21
C5    1.35   0.03   -1.19  0.35       6.23       0.23
N6    0.05   0.09   -1.60  -5.92      1.04       0.42
C7    -0.90  -0.96  -0.96  -2.23      4.56       -5.76
O8    -0.48  -2.02  -0.71  1.90       -2.94      2.10
C9    -2.51  -0.79  -1.30  7.01       7.16       7.84
C10   -2.83  0.17   0.25   -2.09      0.09       -4.85
O11   -2.15  1.38   0.14   3.13       -0.57      2.41
H12   3.85   -0.30  2.25   -0.12      1.89       0.37
H13   2.81   1.29   2.33   -0.28      1.38       0.38
H14   2.20   -0.63  2.75   1.31       3.54       -1.40
H15   1.88   0.83   -1.80  0.06       -1.04      1.18
H16   1.74   -0.81  -1.34  3.26       -7.30      -2.84
H17   -0.41  1.11   -1.73  1.37       -3.36      0.94
H18   -2.78  -1.68  -1.28  -3.34      -8.22      -0.12
H19   -2.67  -0.13  -1.99  -1.06      3.14       -4.15
H20   -2.45  -0.55  0.90   0.08       -0.54      1.80
H21   -3.97  0.38   0.17   2.09       -0.56      0.85
H22   -1.19  1.32   0.67   -3.30      -0.11      -2.18

## Nc1ccc(CC(=C=O)[N+](=O)[O-])cc1

Energy above the relaxed shape: 0.37 eV

atom  x (Å)  y (Å)  z (Å)  Fx (eV/Å)  Fy (eV/Å)  Fz (eV/Å)
N1    0.32   -0.01  3.89   -0.59      -1.51      1.09
C2    0.07   0.08   2.56   -0.66      -1.54      -0.47
C3    -0.58  -0.96  1.90   -0.32      -0.30      -1.26
C4    -0.89  -0.86  0.53   -0.79      -2.13      1.73
C5    -0.60  0.27   -0.17  -0.30      0.56       -2.51
C6    -0.88  0.38   -1.67  -0.86      -1.29      0.71
C7    0.24   -0.19  -2.45  1.45       -0.78      0.32
C8    1.36   -0.69  -1.88  -0.98      0.34       -0.63
O9    2.30   -1.13  -1.40  0.52       -0.18      0.33
N10   0.26   -0.27  -3.86  -0.49      0.34       -1.48
O11   1.25   -0.75  -4.43  -0.47      0.20       0.67
O12   -0.73  0.18   -4.45  0.71       -0.36      0.64
C13   0.02   1.29   0.46   1.85       2.78       1.16
C14   0.38   1.18   1.82   0.42       2.22       -0.90
H15   0.43   -0.96  4.25   -0.26      0.41       -0.26
H16   1.06   0.53   4.23   1.19       1.16       0.48
H17   -0.84  -1.88  2.42   0.01       0.16       0.03
H18   -1.42  -1.69  0.04   0.40       0.43       0.24
H19   -0.98  1.40   -1.98  -0.43      0.90       -0.11
H20   -1.80  -0.19  -1.92  0.47       0.58       0.09
H21   0.32   2.25   -0.07  -0.57      -1.50      0.63
H22   0.88   2.02   2.34   -0.29      -0.47      -0.52

## CC(=O)O[C@H](C=O)/C=C\c1ccncc1

Energy above the relaxed shape: 0.40 eV

atom  x (Å)  y (Å)  z (Å)  Fx (eV/Å)  Fy (eV/Å)  Fz (eV/Å)
C1    2.20   1.18   3.61   -0.01      0.00       -0.02
C2    1.28   1.39   2.44   0.00       -0.02      0.02
O3    1.18   2.39   1.79   0.00       0.02       -0.01
O4    0.54   0.28   2.20   0.00       0.01       0.00
C5    -0.32  0.39   1.05   0.00       -0.01      0.03
C6    -1.36  1.47   1.31   0.03       -0.02      0.02
O7    -2.04  1.95   0.44   -0.02      0.01       -0.03
C8    -0.95  -0.95  0.89   -0.01      0.00       -0.02
C9    -1.10  -1.62  -0.26  -0.02      0.07       0.03
C10   -0.68  -1.19  -1.61  -0.18      -0.05      0.44
C11   -0.85  0.11   -2.09  0.01       0.01       0.00
C12   -0.41  0.41   -3.37  -0.20      0.76       -0.03
N13   0.17   -0.47  -4.19  -0.62      1.95       0.25
C14   0.27   -1.65  -3.66  3.04       -4.51      -4.50
C15   -0.10  -2.12  -2.47  -1.04      0.21       2.39
H16   1.62   0.90   4.48   -0.01      -0.01      0.01
H17   2.88   0.36   3.39   0.00       0.00       0.00
H18   2.75   2.09   3.80   0.01       0.00       0.00
H19   0.26   0.68   0.17   0.01       0.00       -0.01
H20   -1.48  1.76   2.37   -0.01      0.00       0.02
H21   -1.30  -1.40  1.81   0.01       0.00       0.01
H22   -1.54  -2.61  -0.20  0.00       -0.01      0.00
H23   -1.35  0.86   -1.50  0.00       0.00       -0.01
H24   -0.53  1.41   -3.76  -0.03      0.03       0.04
H25   0.78   -2.43  -4.40  -1.06      1.50       1.61
H26   0.04   -3.15  -2.15  0.08       0.05       -0.22